Reaction thermochemistry (computed, gas phase, 298.15 K, machine-learned potential, ±3 kJ/mol)

{"reaction": "CC(C)(C)C1CC(O)CN1 + C = CC + CC(C)C1CC(O)CN1", "type": "exchange of groups with methane", "heat_of_reaction_kj_per_mol": 20}
{"reaction": "CC(C)(C)C1CC(O)CN1 + ClCl = CC(C)(C)C1CC(O)C(Cl)N1 + Cl", "type": "chlorination of a saturated carbon", "heat_of_reaction_kj_per_mol": -154}
{"reaction": "CC(C)(C)C1CCC(OC(=O)c2ncon2)C1 + ClCl = CC(C)(C)C1CCC(OC(=O)c2noc(Cl)n2)C1 + Cl", "type": "chlorination of the aromatic ring", "heat_of_reaction_kj_per_mol": -105}
{"reaction": "CC(C)(C)C1CCC(OC(=O)c2ncon2)C1 + ClCl = CC(C)(C)C1CCC(Cl)(OC(=O)c2ncon2)C1 + Cl", "type": "chlorination of a saturated carbon", "heat_of_reaction_kj_per_mol": -121}
{"reaction": "CC(C)(C)C1CCC1Br + Cl = CC(C)(C)C1CCC1Cl + Br", "type": "exchange of bromine for chlorine", "heat_of_reaction_kj_per_mol": 8}
{"reaction": "CC(C)(C)C1CCC1Br + ClCl = CC(C)(C)C1C(Cl)CC1Br + Cl", "type": "chlorination of a saturated carbon", "heat_of_reaction_kj_per_mol": -130}
{"reaction": "CC(C)(C)C1CCC1CCCc1nnsn1 + ClCl = CC(C)(C)C1CCC1CCC(Cl)c1nnsn1 + Cl", "type": "chlorination of a saturated carbon", "heat_of_reaction_kj_per_mol": -113}
{"reaction": "CC(C)(C)C1CCC1CCCc1nnsn1 + C = CCC1CCC1C(C)(C)C + CCc1nnsn1", "type": "exchange of groups with methane", "heat_of_reaction_kj_per_mol": 18}
{"reaction": "CC(C)(C)C1CCCC(NO)N1 + ClCl = CC(C)(C)C1NC(NO)CCC1Cl + Cl", "type": "chlorination of a saturated carbon", "heat_of_reaction_kj_per_mol": -125}
{"reaction": "CC(C)(C)C1CCCC(NO)N1 + C = CC(C)C + CC1CCCC(NO)N1", "type": "exchange of groups with methane", "heat_of_reaction_kj_per_mol": 4}